**Heats of reaction (computed, gas phase, 298.15 K, ±0.6 to 1.2 kcal/mol)**

reaction	type	heat of reaction (kcal/mol)	Gibbs energy of reaction (kcal/mol)	log10 K
CCn1nccc1N(C)C + chlorine, ClCl ⇌ CCn1nccc1N(C)CCl + hydrogen chloride, Cl	chlorination of a saturated carbon	-32.4	-31.8	23.3
CCn1nccn1 + chlorine, ClCl ⇌ CC(Cl)n1nccn1 + hydrogen chloride, Cl	chlorination of a saturated carbon	-28.1	-27.3	20.0
CCn1ncnc1C(=O)N(CN)c1cnc2c(n1)CCNC2 + methane, C ⇌ ethane, CC + Cn1ncnc1C(=O)N(CN)c1cnc2c(n1)CCNC2	exchange of groups with methane	5.1	3.9	-2.8
CCn1ncnc1F + chlorine, ClCl ⇌ CC(Cl)n1ncnc1F + hydrogen chloride, Cl	chlorination of a saturated carbon	-27.8	-27.0	19.8
CCn1ncnc1Oc1cn(C(N)=O)cc1C + nitric acid, O[N+](=O)[O-] ⇌ CCn1nc([N+](=O)[O-])nc1Oc1cn(C(N)=O)cc1C + water, O	nitration of the aromatic ring with nitric acid	-23.8	-22.5	16.5
CCn1ncnn1 + chlorine, ClCl ⇌ CC(Cl)n1ncnn1 + hydrogen chloride, Cl	chlorination of a saturated carbon	-26.7	-26.0	19.0
CCn1nnc(B(O)O)c1B(O)O + chlorine, ClCl ⇌ OB(O)c1nnn(CCCl)c1B(O)O + hydrogen chloride, Cl	chlorination of a saturated carbon	-26.9	-26.0	19.1
CCn1nnc(C(=O)F)n1 + chlorine, ClCl ⇌ O=C(F)c1nnn(CCCl)n1 + hydrogen chloride, Cl	chlorination of a saturated carbon	-25.7	-24.8	18.2
CCn1nnnc1C#N + water, O ⇌ CCn1nnnc1C(N)=O	addition of water to the C≡N bond	-27.7	-16.1	11.8
CN(B(O)O)C1CCC1 + chlorine, ClCl ⇌ CN(B(O)O)C1(Cl)CCC1 + hydrogen chloride, Cl	chlorination of a saturated carbon	-36.2	-35.5	26.1
CN(C(=CCl)c1nnon1)S(=O)(=O)C1(O)CCCC1OC(F)(F)F + hydrogen chloride, Cl ⇌ CN(C(Cl)(CCl)c1nnon1)S(=O)(=O)C1(O)CCCC1OC(F)(F)F	addition of hydrogen chloride to the C=C bond	-3.6	8.2	-6.0